# Binding of pairs of molecules (computed, gas phase, best geometry found, against the relaxed molecules far apart, machine-learned potential, ±0.1 kcal/mol)

| pair | interaction energy (kcal/mol) | closest contact |
| --- | --- | --- |
| [SiH3]C[SiH3] with Cc1ccccc1 | -5.1 | H···C 2.75 Å |
| FCCC(Br)Br with O=c1cccc[nH]1 | -7.8 | F···H 2.01 Å |
| OC=O with CCCC | -2.7 | H···H 2.07 Å |
| FC(F)C=S with Fc1ccccc1 | -3.9 | H···C 2.75 Å |
| SC1C=CC=C1 with COC=O | -4.2 | H···O 2.47 Å |
| NC(=S)CCl with N | -9.6 | H···N 1.93 Å |
| N/C=C/CC=O with Fc1ccccc1 | -4.8 | H···F 2.58 Å |
| NCC=O with c1cnc[nH]1 | -6.5 | O···H 1.96 Å |